Calculated reaction energies (gas phase, 298.15 K, machine-learned potential, ±0.8 kcal/mol)

| reaction | reaction enthalpy (kcal/mol) | Gibbs energy of reaction (kcal/mol) | log10 K |
| --- | --- | --- | --- |
| O=C(OC[N+](=O)[O-])c1cccc(Cl)c1 + O (water) = O=C(O)c1cccc(Cl)c1 + O=[N+]([O-])CO | -0.3 | -2.5 | 1.8 |
| O=C(OC[N+](=O)[O-])c1cccc(Cl)c1 + ClCl (chlorine) = O=C(OC[N+](=O)[O-])c1cc(Cl)cc(Cl)c1 + Cl (hydrogen chloride) | -27.7 | -27.1 | 19.9 |
| O=C(OC[N+](=O)[O-])c1cccc(Cl)c1 + ClCl (chlorine) = O=C(OC[N+](=O)[O-])c1ccc(Cl)c(Cl)c1 + Cl (hydrogen chloride) | -27.0 | -26.2 | 19.2 |
| O=C(OC[N+](=O)[O-])c1cccc(Cl)c1 + ClCl (chlorine) = O=C(OC(Cl)[N+](=O)[O-])c1cccc(Cl)c1 + Cl (hydrogen chloride) | -23.0 | -22.3 | 16.4 |
| O=C(OC[N+](=O)[O-])c1cccc(Cl)c1 + O[N+](=O)[O-] (nitric acid) = O=C(OC[N+](=O)[O-])c1cc(Cl)cc([N+](=O)[O-])c1 + O (water) | -27.2 | -25.6 | 18.8 |
| O=C(OC[N+](=O)[O-])c1cccc(Cl)c1 + O[N+](=O)[O-] (nitric acid) = O=C(OC[N+](=O)[O-])c1cc(Cl)ccc1[N+](=O)[O-] + O (water) | -22.3 | -20.7 | 15.1 |
| O=C(OC[N+](=O)[O-])c1cccc(Cl)c1 + C (methane) = Cc1cccc(Cl)c1 + O=COC[N+](=O)[O-] | 9.9 | 6.5 | -4.7 |
| O=C(OC[N+](=O)[O-])c1cccc(Cl)c1 + 3 [H][H] (hydrogen) = NCOC(=O)c1cccc(Cl)c1 + 2 O (water) | -112.7 | -109.6 | 80.3 |